**Heats of reaction, computed (isolated molecules, 298.15 K, machine-learned potential, ±0.03 eV)**

reaction: heat of reaction (eV); ΔG (eV)
- C#Cc1ccccc1C1CC1 + chlorine (ClCl) -> C#Cc1ccccc1C1(Cl)CC1 + hydrogen chloride (Cl): -1.237; -1.199
- C#Cc1ccccc1C1CC1 + chlorine (ClCl) -> C#Cc1c(Cl)cccc1C1CC1 + hydrogen chloride (Cl): -1.233; -1.207
- C#Cc1ccccc1C=C + hydrogen ([H][H]) -> C#Cc1ccccc1CC: -1.264; -0.887
- C#Cc1ccccc1C=C + chlorine (ClCl) -> C#Cc1cc(Cl)ccc1C=C + hydrogen chloride (Cl): -1.256; -1.237
- C#Cc1ccccc1CC + nitric acid (O[N+](=O)[O-]) -> C#Cc1c(CC)cccc1[N+](=O)[O-] + water (O): -1.108; -1.047
- C#Cc1ccccc1CC + chlorine (ClCl) -> C#Cc1ccccc1CCCl + hydrogen chloride (Cl): -1.255; -1.233
- C#Cc1ccccc1F + hydrogen ([H][H]) -> C=Cc1ccccc1F: -1.808; -1.431
- C#Cc1ccccc1F + chlorine (ClCl) -> C#Cc1ccc(Cl)cc1F + hydrogen chloride (Cl): -1.235; -1.216
- C#Cc1ccccc1N + hydrogen ([H][H]) -> C=Cc1ccccc1N: -1.660; -1.274
- C#Cc1ccccc1N + nitric acid (O[N+](=O)[O-]) -> C#Cc1cc([N+](=O)[O-])ccc1N + water (O): -1.376; -1.320
- C#Cc1ccccc1N(C)C + chlorine (ClCl) -> C#Cc1c(Cl)cccc1N(C)C + hydrogen chloride (Cl): -1.229; -1.206
- C#Cc1ccccc1N(C)C + nitric acid (O[N+](=O)[O-]) -> C#Cc1ccc([N+](=O)[O-])cc1N(C)C + water (O): -1.336; -1.279
- C#Cc1ccccc1OC(C)=O + methane (C) -> C#Cc1ccccc1OC=O + ethane (CC): 0.460; 0.448
- C#Cc1ccccc1OC(C)=O + nitric acid (O[N+](=O)[O-]) -> C#Cc1cccc([N+](=O)[O-])c1OC(C)=O + water (O): -1.096; -1.024
- C#Cc1ccccc1SC + chlorine (ClCl) -> C#Cc1ccccc1SCCl + hydrogen chloride (Cl): -1.191; -1.156
- C#Cc1ccccc1SC + chlorine (ClCl) -> C#Cc1cc(Cl)ccc1SC + hydrogen chloride (Cl): -1.249; -1.230
- C#Cc1ccccc1[N+](=O)[O-] + methane (C) -> acetylene (C#C) + Cc1ccccc1[N+](=O)[O-]: 0.200; 0.203
- C#Cc1ccccc1[N+](=O)[O-] + chlorine (ClCl) -> C#Cc1cc(Cl)ccc1[N+](=O)[O-] + hydrogen chloride (Cl): -1.217; -1.197
- C=Cc1ccccc1-c1ccccc1 + bromine (BrBr) -> BrCC(Br)c1ccccc1-c1ccccc1: -1.183; -0.675
- C=Cc1ccccc1-c1ccccc1 + chlorine (ClCl) -> C=Cc1c(Cl)cccc1-c1ccccc1 + hydrogen chloride (Cl): -1.168; -1.145
- C=Cc1ccccc1C + hydrogen bromide (Br) -> Cc1ccccc1CCBr: -0.680; -0.225
- C=Cc1ccccc1C + chlorine (ClCl) -> C=Cc1ccc(Cl)cc1C + hydrogen chloride (Cl): -1.288; -1.269
- C=Cc1ccccc1C(=O)OC + hydrogen chloride (Cl) -> COC(=O)c1ccccc1C(C)Cl: -0.662; -0.192
- C=Cc1ccccc1C(=O)OC + hydrogen bromide (Br) -> COC(=O)c1ccccc1CCBr: -0.739; -0.261